Bonds broken and formed, calculated (isolated molecules, 298.15 K, bond dissociation enthalpies in kJ/mol, ±3 kJ/mol)

COC(=O)CC=CC(=O)CCc1ccccc1 + Cl → ClCCc1ccccc1 + COC(=O)CC=CC=O: ΔH 47.8 kJ/mol
  broken: C-C in COC(=O)CC=CC(=O)CCc1ccccc1 354.0, Cl-H in Cl 431.1
  formed: C-Cl in ClCCc1ccccc1 357.8, C-H in COC(=O)CC=CC=O 379.5